Proton affinities (computed, gas phase, 298.15 K, machine-learned potential, ±0.02 eV)

O=C(O)C1C(=O)NC1O:

ion formed: atom, proton affinity (eV)
- O=C(O)C1C(=[OH+])NC1O: O, 8.676
- O=C1NC(O)C1C(O)=[OH+]: O, 8.348

O=C(O)C1C(=O)NC1c1ccc(F)cc1:

- O=C(O)C1C(=[OH+])NC1c1ccc(F)cc1: O, 8.906
- O=C1NC(c2ccc(F)cc2)C1C(O)=[OH+]: O, 8.567

O=C(O)C1NC(=O)C1OC(F)(F)F:

- O=C(O)C1NC(=[OH+])C1OC(F)(F)F: O, 8.510
- O=C1NC(C(O)=[OH+])C1OC(F)(F)F: O, 7.962
- O=C([OH2+])C1NC(=O)C1OC(F)(F)F: O, 7.188

O=C(O)C1NC(=O)C1Oc1ccccc1:

- O=C(O)C1NC(=[OH+])C1Oc1ccccc1: O, 8.832
- O=C1NC(C(O)=[OH+])C1Oc1ccccc1: O, 8.496
- O=C(O)C1NC(=O)C1[OH+]c1ccccc1: O, 8.476

O=C(O)CC1C(=O)NC1c1ccc(F)cc1:

- O=C(O)CC1C(=[OH+])NC1c1ccc(F)cc1: O, 9.396

O=C(O)CC1CC(=O)N1:

- O=C(O)CC1CC(=[OH+])N1: O, 9.030

O=C(O)CC1CNC1=O:

- O=C(O)CC1CNC1=[OH+]: O, 9.374

O=C(O)CC1NC(=O)C1c1ccco1:

- O=C(O)CC1NC(=[OH+])C1c1ccco1: O, 9.121

O=C1CC(B(O)O)N1:

- OB(O)C1CC(=[OH+])N1: O, 9.078

O=C1CC(C(=O)O)N1:

- O=C(O)C1CC(=[OH+])N1: O, 8.739
- O=C1CC(C(O)=[OH+])N1: O, 8.200
- O=C1CC(C(=O)[OH2+])N1: O, 7.332

O=C1CC(C(F)(F)F)N1:

- [OH+]=C1CC(C(F)(F)F)N1: O, 8.502

O=C1CC(C2CC2)N1:

- [OH+]=C1CC(C2CC2)N1: O, 9.104